Calculated geometry and vibrations (isolated molecules, Å, at the energy minimum)

**C=CC[C@@H]1CC[C@H](C=C)C1, C10H16**

26
C=CC[C@@H]1CC[C@H](C=C)C1 C10H16
H 2.426 2.257 -3.763
H 1.685 0.929 0.063
H -0.163 1.479 2.222
H -0.242 -1.943 2.732
H 3.092 0.847 -2.772
H -1.920 0.160 1.254
H -1.064 0.709 -1.122
H 0.979 0.155 2.127
C -0.591 -1.010 0.048
C 0.611 1.079 0.189
C -2.233 -1.529 3.220
C 2.235 1.385 -3.154
H -1.400 -1.589 -0.398
H -3.126 -0.952 3.020
C -0.975 -0.374 1.386
C 0.159 0.645 1.601
C 0.993 0.985 -2.886
H -2.279 -2.254 4.020
C 0.642 -0.199 -2.041
H 0.423 2.135 0.001
C -0.159 0.183 -0.800
H 0.159 1.554 -3.284
H 0.260 -1.683 0.199
H 0.056 -0.908 -2.634
C -1.123 -1.348 2.506
H 1.556 -0.713 -1.733

Harmonic vibrations (cm^-1): 26, 57, 68, 89, 118, 197, 263, 312, 340, 398, 438, 456, 537, 595, 669, 687, 782, 857, 876, 901, 931, 932, 948, 962, 978, 995, 1019, 1020, 1022, 1069, 1081, 1100, 1134, 1165, 1211, 1232, 1256, 1260, 1286, 1296, 1306, 1316, 1322, 1328, 1340, 1359, 1371, 1394, 1458, 1467, 1485, 1492, 1492, 1516, 1693, 1694, 3006, 3013, 3017, 3028, 3042, 3054, 3062, 3093, 3093, 3112, 3126, 3135, 3143, 3145, 3234, 3234
Zero-point energy: 617 kJ/mol
Entropy at 298.15 K (vibrations below 60 cm^-1 counted as 60): 433.2 J/(mol K)
Rotational constants (GHz): 4.245, 0.564, 0.527

**CN(c1cc(/C=N/O)ccc1CO)c1nc(O/C=N/O)ccc1O, C15H16N4O5**

40
CN(c1cc(/C=N/O)ccc1CO)c1nc(O/C=N/O)ccc1O C15H16N4O5
H 1.484 1.613 -1.132
C 3.220 0.156 2.062
H -7.743 -0.876 -0.151
H -0.436 -1.436 -2.333
C -1.224 1.485 -0.129
C -4.789 -0.888 -0.321
C -1.167 0.100 -0.338
H 1.271 -1.608 -1.874
C 1.981 -0.173 2.607
N 0.065 -0.606 -0.500
O -6.931 -1.369 -0.284
C -2.344 -0.647 -0.404
C 0.417 -0.937 -1.880
N -5.951 -0.382 -0.166
C 5.205 -0.375 -0.513
C -3.653 1.325 -0.001
H -2.542 3.133 0.210
C 1.109 -0.322 0.378
C 0.912 -0.433 1.771
H 6.064 -0.007 -1.057
C -3.592 -0.050 -0.244
N 4.877 -1.597 -0.425
C 0.001 2.370 -0.120
H 4.086 0.344 2.676
H 1.839 -0.258 3.674
H 0.661 -0.049 -2.465
H 0.609 2.176 0.769
C 3.305 0.218 0.689
C -2.484 2.065 0.048
O 4.501 0.601 0.100
O 0.779 2.253 -1.295
H -0.335 3.405 -0.058
H -4.614 1.799 0.133
N 2.291 0.015 -0.135
H -2.269 -1.714 -0.575
H 5.460 -3.263 -1.018
H -4.676 -1.952 -0.513
O -0.266 -0.807 2.327
O 5.803 -2.378 -1.148
H -0.925 -0.931 1.636

Harmonic vibrations (cm^-1): 19, 24, 32, 66, 70, 76, 103, 113, 135, 141, 150, 171, 184, 190, 207, 232, 248, 277, 286, 296, 307, 325, 339, 347, 365, 381, 388, 416, 422, 441, 453, 484, 503, 514, 536, 539, 587, 608, 641, 650, 658, 704, 744, 766, 776, 796, 811, 842, 852, 855, 907, 938, 946, 958, 962, 974, 990, 997, 1007, 1017, 1069, 1080, 1114, 1145, 1153, 1167, 1191, 1209, 1218, 1226, 1229, 1262, 1283, 1290, 1300, 1307, 1315, 1319, 1332, 1398, 1410, 1428, 1432, 1435, 1451, 1466, 1472, 1489, 1501, 1507, 1529, 1542, 1605, 1628, 1655, 1662, 1680, 1705, 3023, 3040, 3088, 3116, 3121, 3153, 3167, 3177, 3197, 3207, 3214, 3231, 3704, 3780, 3842, 3856
Zero-point energy: 807 kJ/mol
Entropy at 298.15 K (vibrations below 60 cm^-1 counted as 60): 657.1 J/(mol K)
Rotational constants (GHz): 0.551, 0.110, 0.108

**CN(c1cc(/C=N\O)ccc1CO)c1nc(O/C=N/O)ccc1O, C15H16N4O5**

40
CN(c1cc(/C=N\O)ccc1CO)c1nc(O/C=N/O)ccc1O C15H16N4O5
O 2.224 -0.945 1.518
H -0.888 -1.876 4.197
C 1.670 -0.768 -2.511
H 1.518 -1.437 1.970
C -0.602 -0.064 1.335
H -0.487 -0.191 -3.721
C -0.734 2.298 1.843
N 0.089 -0.943 -5.578
H -1.882 -2.300 2.807
C -0.519 1.262 0.928
C 3.116 -0.693 -0.645
C -0.889 -0.400 2.659
O 0.157 -2.605 2.624
H -1.276 -0.945 -6.843
H -1.309 0.396 4.603
H -1.491 -2.252 -1.028
H 4.093 -0.622 -0.190
H -1.935 -0.540 -1.011
H 0.007 -2.667 1.671
C 0.752 -0.949 -0.431
C 0.273 -0.607 -4.369
H -1.191 2.746 3.893
N -0.496 4.380 0.448
C 2.958 -0.629 -2.020
H 3.790 -0.496 -2.693
C -1.638 -1.387 -0.389
C -1.030 1.960 3.169
H -2.428 -1.592 0.332
C -0.939 -1.837 3.111
C -1.102 0.635 3.568
H -0.284 1.483 -0.100
N -0.408 -1.115 0.360
C -0.672 3.731 1.539
O -1.240 -0.637 -5.936
O -0.326 3.558 -0.668
N 0.601 -0.915 -1.755
C 2.014 -0.875 0.180
H -0.215 4.200 -1.372
H -0.805 4.397 2.383
O 1.524 -0.759 -3.875

Harmonic vibrations (cm^-1): 15, 21, 33, 41, 54, 63, 96, 114, 120, 125, 138, 175, 187, 200, 232, 238, 259, 276, 308, 313, 333, 343, 352, 361, 382, 389, 423, 425, 456, 472, 513, 532, 538, 549, 582, 603, 620, 627, 630, 669, 683, 698, 737, 761, 783, 805, 826, 836, 841, 852, 911, 928, 930, 937, 965, 968, 973, 992, 995, 1031, 1056, 1077, 1119, 1136, 1154, 1166, 1188, 1196, 1218, 1233, 1241, 1272, 1278, 1288, 1294, 1303, 1330, 1339, 1360, 1384, 1396, 1399, 1432, 1444, 1451, 1460, 1478, 1489, 1503, 1507, 1516, 1538, 1614, 1644, 1652, 1655, 1691, 1717, 3020, 3027, 3106, 3114, 3150, 3167, 3174, 3191, 3196, 3207, 3230, 3247, 3600, 3705, 3839, 3859
Zero-point energy: 809 kJ/mol
Entropy at 298.15 K (vibrations below 60 cm^-1 counted as 60): 654.2 J/(mol K)
Rotational constants (GHz): 0.311, 0.162, 0.135

**CN(c1cc(/C=N\O)ccc1CO)c1nc(O/C=N\O)ccc1O, C15H16N4O5**

40
CN(c1cc(/C=N\O)ccc1CO)c1nc(O/C=N\O)ccc1O C15H16N4O5
H 1.350 -2.921 3.829
C 0.971 3.056 1.983
C 0.932 -2.653 2.866
H -0.127 -1.266 0.666
H 2.582 0.058 -3.180
O -1.682 -1.320 -3.527
C -0.006 0.646 -1.106
C -0.693 -0.635 -2.859
H -2.308 0.692 0.452
O 0.053 -3.389 0.943
H -2.112 2.135 -0.559
C 0.858 1.580 2.232
H 0.738 -1.220 -4.343
C 1.394 1.008 3.382
C 0.572 -0.679 -3.425
N 0.594 -3.690 2.192
H 1.919 2.056 -0.374
H -3.153 -0.517 -2.281
H -4.316 -3.082 -4.921
C 1.580 0.018 -2.778
H 1.822 1.648 4.143
H -1.822 2.232 1.188
C 1.398 -0.368 3.557
C -2.955 -1.195 -3.094
C 1.299 0.712 -1.609
O -3.492 -2.681 -4.641
C 0.304 0.737 1.262
C 0.307 -0.643 1.429
O 1.997 3.334 1.024
H 0.063 3.463 1.550
N -0.303 1.322 0.097
N -3.924 -1.837 -3.608
O 2.285 1.415 -1.008
H 1.825 -0.795 4.454
C -1.723 1.604 0.305
H 2.839 3.079 1.411
C 0.866 -1.216 2.579
H 1.177 3.581 2.918
H -0.129 -4.261 0.586
N -0.982 -0.009 -1.737

Harmonic vibrations (cm^-1): 14, 19, 24, 48, 61, 68, 86, 110, 125, 134, 140, 167, 188, 192, 229, 242, 254, 264, 294, 312, 326, 370, 381, 396, 400, 412, 428, 446, 460, 470, 514, 532, 544, 549, 564, 598, 626, 661, 675, 684, 700, 710, 748, 774, 795, 822, 834, 842, 851, 862, 889, 912, 930, 939, 941, 959, 966, 976, 981, 1022, 1030, 1081, 1119, 1135, 1153, 1159, 1162, 1187, 1198, 1226, 1241, 1268, 1287, 1295, 1305, 1322, 1335, 1337, 1360, 1376, 1390, 1396, 1398, 1417, 1447, 1457, 1473, 1488, 1505, 1506, 1518, 1537, 1613, 1645, 1652, 1654, 1689, 1730, 3023, 3051, 3102, 3140, 3143, 3166, 3170, 3189, 3206, 3228, 3251, 3256, 3586, 3818, 3838, 3848
Zero-point energy: 811 kJ/mol
Entropy at 298.15 K (vibrations below 60 cm^-1 counted as 60): 652.0 J/(mol K)
Rotational constants (GHz): 0.330, 0.160, 0.130